Calculated enthalpies of isomers (isolated molecules, 298.15 K, machine-learned potential, ±0.013 eV)

**C18H24N2O3**

isomer,ΔH relative to the lowest isomer listed (eV)
O=C(C[C@H]1CC[C@@H](C#Cc2cnc(CO)o2)CC1)[C@@H]1CCNC1,0.000
O=C(C[C@H]1CC[C@H](C#Cc2cnc(CO)o2)CC1)[C@@H]1CCNC1,0.080

**C10H10F3NO**

isomer,ΔH relative to the lowest isomer listed (eV)
FC(F)(F)O[N@@]1C[C@@H]1Cc1ccccc1,0.000
FC(F)(F)O[N@@]1C[C@H]1Cc1ccccc1,0.001